Bonds broken and formed, computed (gas phase, 298.15 K, bond dissociation enthalpies in kJ/mol, ±2 kJ/mol):

CC(N=O)c1ccc(N)cc1 + OO -> Nc1ccc(O)cc1 + CC(O)N=O: ΔH -239.4 kJ/mol
  broken: C-C in CC(N=O)c1ccc(N)cc1 304.7, O-O in OO 209.5
  formed: C-O in Nc1ccc(O)cc1 462.2, C-O in CC(O)N=O 291.4